# Tautomeric equilibria, calculated (isolated molecules, 298.15 K, machine-learned potential, ±0.02 eV)

tautomer A: tautomer B; ΔH (A to B) (eV); ΔG (A to B) (eV)
CC(=O)OCNC(=O)NCF: C=C(O)OCN=C(O)NCF; 1.899; 1.952
CC(=O)OCNC(=O)NCF: CC(=O)OCNC(O)=NCF; 0.663; 0.663
CC(=O)OCNC(=O)NCF: CC(=O)OCN=C(O)NCF; 0.811; 0.806
CC(=O)OCNC(=O)NCF: C=C(O)OCNC(=O)NCF; 1.161; 1.206
CC(=O)OCNC(=O)NC[N+](=O)[O-]: C=C(O)OCN=C(O)NC=[N+]([O-])O; 2.357; 2.331
CC(=O)OCNC(=O)NC[N+](=O)[O-]: C=C(O)OCNC(=O)NC[N+](=O)[O-]; 1.268; 1.280
CC(=O)OCNC(=O)NC[N+](=O)[O-]: CC(=O)OCNC(O)=NC=[N+]([O-])O; 0.818; 0.796
CC(=O)OCNC(=O)NC[N+](=O)[O-]: CC(=O)OCNC(O)=NC[N+](=O)[O-]; 0.736; 0.717
CC(C)(C)CNC(=O)NCC#N: CC(C)(C)CN=C(O)NCC#N; 0.687; 0.712
CC(C)(C)CNC(=O)NCC#N: CC(C)(C)CNC(O)=NCC#N; 0.663; 0.674
CC(C)(C)CNC(=O)NCC(C)(C)C: CC(C)(C)CN=C(O)NCC(C)(C)C; 0.707; 0.709
CC(C)(C)CNC(=O)NCC(F)(F)F: CC(C)(C)CNC(O)=NCC(F)(F)F; 0.704; 0.734
CC(C)(C)CNC(=O)NCC(F)(F)F: CC(C)(C)CN=C(O)NCC(F)(F)F; 0.727; 0.738
CC(C)(C)CNC(=O)NCC(N)=O: CC(C)(C)CNC(O)=NCC(N)=O; 0.609; 0.628
CC(C)(C)CNC(=O)NCC(N)=O: CC(C)(C)CN=C(O)NC=C(N)O; 1.814; 1.799
CC(C)(C)CNC(=O)NCC(N)=O: CC(C)(C)CNC(O)=NCC(=N)O; 1.245; 1.266
CC(C)(C)CNC(=O)NCC(N)=O: CC(C)(C)CNC(=O)NCC(=N)O; 0.487; 0.509